Distorted molecules: calculated forces (eV/Å, ±0.009) and positions (Å); atoms in the order of the SMILES, hydrogens last

# N[C@H]1C[C@@H]1/C=C\c1ccc(Cl)cc1

Energy above the relaxed shape: 5.61 eV

25
forces, positions
N -1.77 -3.18 1.27 0.50 -1.71 -1.97
C -0.88 -2.11 1.79 0.88 -0.38 -1.72
C -1.99 -0.55 -6.55 1.08 0.46 -2.80
C 0.31 1.56 -1.98 -0.10 0.72 -1.87
C -1.47 -12.33 10.28 -0.07 2.07 -1.21
C 0.96 0.59 -2.39 -0.14 1.95 0.21
C -0.39 4.36 0.31 -0.26 0.71 1.09
C 3.72 11.69 -8.13 0.19 0.76 2.42
C -1.18 -13.32 11.45 0.18 -0.17 3.17
C 0.19 3.14 -2.76 -0.62 -1.40 2.91
Cl 0.32 1.32 -1.01 -0.82 -2.79 3.99
C -1.08 -9.45 7.93 -1.31 -1.25 1.61
C -0.83 2.45 -8.86 -1.23 -0.20 0.90
H 1.87 1.00 -2.27 -0.06 -2.14 -1.13
H -1.13 1.57 1.02 1.22 -2.39 -2.35
H 2.04 0.37 2.44 1.49 -0.21 -0.93
H 0.97 1.28 2.74 0.74 -0.03 -3.87
H 1.28 1.33 0.19 1.89 1.08 -2.92
H -0.70 -0.21 -0.26 -1.01 0.44 -2.36
H 0.98 9.06 -5.47 0.02 2.82 -1.71
H -0.16 0.35 0.44 0.08 2.84 0.75
H -1.40 -1.41 -0.54 0.88 1.66 2.70
H -0.55 0.55 -1.60 0.66 -0.23 4.21
H 0.33 1.79 -0.81 -1.91 -2.21 1.50
H 0.56 0.17 2.78 -1.68 -0.24 -0.21

# F[C@H](CCc1ccccc1)C1CCC1

Energy above the relaxed shape: 2.30 eV

31
forces, positions
F 3.49 5.58 -0.45 0.21 1.87 -0.16
C -2.32 -7.35 2.05 -0.44 0.81 -0.07
C 1.33 -0.59 3.22 -0.29 -0.02 -1.37
C -0.57 0.19 -0.87 1.19 -0.36 -1.67
C 2.00 1.94 2.74 1.80 -1.30 -0.66
C -0.94 0.77 -2.75 2.68 -0.75 0.37
C -1.12 -1.01 -0.33 3.29 -1.56 1.32
C -1.65 3.60 -3.83 2.96 -2.94 1.36
C 4.07 -3.53 6.76 2.08 -3.41 0.33
C -4.19 4.72 -7.48 1.53 -2.66 -0.52
C -0.59 0.68 0.55 -1.88 1.07 0.26
C 1.53 -0.07 -3.49 -2.21 2.08 1.47
C -3.34 -2.70 -1.27 -3.28 2.65 0.60
C 0.14 -0.78 1.52 -2.70 2.01 -0.71
H -0.59 1.32 -1.84 -0.03 0.14 0.85
H -0.05 -0.31 -0.16 -0.87 -0.93 -1.22
H -0.98 1.33 -2.26 -0.72 0.55 -2.10
H 0.54 0.07 0.42 1.12 -0.83 -2.67
H -0.57 -1.18 0.32 1.79 0.60 -1.80
H -0.19 -1.42 0.39 2.91 0.36 0.28
H 0.49 0.09 0.58 3.93 -1.11 2.03
H 1.34 -2.50 2.54 3.32 -3.49 2.10
H -0.36 -1.68 0.01 1.84 -4.42 0.36
H 0.67 -0.21 1.06 0.84 -3.02 -1.33
H -0.11 -0.11 -0.35 -2.39 0.14 0.49
H 0.49 0.40 0.40 -1.39 2.77 1.50
H -0.65 -0.83 2.13 -2.39 1.66 2.39
H -0.14 2.04 0.26 -3.48 3.67 0.54
H 1.94 0.91 -0.01 -4.33 2.14 0.76
H 0.18 0.37 0.33 -3.37 1.51 -1.43
H 0.15 0.25 -0.25 -2.02 2.68 -1.22

# CP(C)(=O)[C@H]1C[C@@H](Cl)CO1

Energy above the relaxed shape: 1.23 eV

22
forces, positions
C 1.74 2.20 1.16 -1.54 -1.57 0.11
P 0.36 -2.26 -1.55 -0.37 -0.79 1.37
C 1.68 1.93 1.06 -1.40 0.27 2.28
O -0.92 1.21 -0.42 0.47 -1.81 2.10
C -0.27 -1.32 -2.35 0.68 0.36 0.42
C 0.31 -1.25 2.35 1.60 -0.35 -0.65
C -0.95 1.02 -1.63 1.34 0.38 -1.90
Cl 0.25 0.70 0.36 0.27 -0.64 -2.99
C -2.52 -5.62 1.01 0.67 1.77 -1.53
O -1.57 2.17 -1.54 -0.09 1.22 -0.34
H 0.35 -0.91 -0.77 -0.90 -2.08 -0.56
H -0.23 0.31 -0.24 -2.04 -0.77 -0.42
H -0.78 -1.02 0.60 -2.23 -2.17 0.62
H -1.86 -1.79 1.55 -2.07 -0.26 2.84
H -0.25 0.62 -1.04 -1.97 0.98 1.74
H -0.08 -0.18 -0.34 -0.80 0.82 3.02
H 1.62 0.74 1.66 1.20 0.96 1.08
H 0.54 1.73 -0.29 1.38 -1.48 -0.66
H -0.26 -0.40 -0.22 2.64 -0.18 -0.33
H 0.68 -0.27 -0.33 2.20 0.59 -2.50
H 0.84 0.46 0.75 -0.09 2.04 -2.29
H 1.32 1.93 0.23 1.40 2.39 -1.15